## Conformers, computed (gas phase, atoms numbered as in the SMILES, hydrogens last, ±0.1 kcal/mol)

### CC(=O)[C@@H]1[C@@H](Cl)C[C@@]1(S)NOC(C)(C)C

{"conformer": "1", "shape": "C1-C2-C4-C5 -37°; C7-C8-S9-H23 -162°; C7-C8-N10-O11 44°; C8-N10-O11-C12 137°; N10-O11-C12-C13 59°", "relative_energy_kcal_per_mol": 0.00}
{"conformer": "2", "shape": "C1-C2-C4-C5 -36°; C7-C8-S9-H23 53°; C7-C8-N10-O11 63°; C8-N10-O11-C12 -140°; N10-O11-C12-C13 -59°", "relative_energy_kcal_per_mol": 1.15}
{"conformer": "3", "shape": "C1-C2-C4-C5 -180°; C7-C8-S9-H23 -177°; C7-C8-N10-O11 176°; C8-N10-O11-C12 -147°; N10-O11-C12-C13 63°", "relative_energy_kcal_per_mol": 1.17}
{"conformer": "4", "shape": "C1-C2-C4-C5 -21°; C7-C8-S9-H23 -169°; C7-C8-N10-O11 -179°; C8-N10-O11-C12 -137°; N10-O11-C12-C13 59°", "relative_energy_kcal_per_mol": 1.68}
{"conformer": "5", "shape": "C1-C2-C4-C5 -27°; C7-C8-S9-H23 61°; C7-C8-N10-O11 -75°; C8-N10-O11-C12 142°; N10-O11-C12-C13 178°", "relative_energy_kcal_per_mol": 2.14}

### CC(=O)[C@@H]1[C@@H](Cl)C[C@]1(S)NOC(C)(C)C

{"conformer": "1", "shape": "C1-C2-C4-C5 -30°; C7-C8-S9-H23 -70°; C7-C8-N10-O11 -57°; C8-N10-O11-C12 150°; N10-O11-C12-C13 176°", "relative_energy_kcal_per_mol": 0.00}
{"conformer": "2", "shape": "C1-C2-C4-C5 -29°; C7-C8-S9-H23 158°; C7-C8-N10-O11 -60°; C8-N10-O11-C12 149°; N10-O11-C12-C13 177°", "relative_energy_kcal_per_mol": 0.22}
{"conformer": "3", "shape": "C1-C2-C4-C5 -51°; C7-C8-S9-H23 -78°; C7-C8-N10-O11 77°; C8-N10-O11-C12 -149°; N10-O11-C12-C13 -59°; hydrogen bond N10-H···O3 2.26 Å", "relative_energy_kcal_per_mol": 0.59}
{"conformer": "4", "shape": "C1-C2-C4-C5 -172°; C7-C8-S9-H23 -171°; C7-C8-N10-O11 -172°; C8-N10-O11-C12 170°; N10-O11-C12-C13 -61°", "relative_energy_kcal_per_mol": 0.82}
{"conformer": "5", "shape": "C1-C2-C4-C5 -43°; C7-C8-S9-H23 163°; C7-C8-N10-O11 73°; C8-N10-O11-C12 -148°; N10-O11-C12-C13 -178°", "relative_energy_kcal_per_mol": 1.62}

### CC(=O)[C@@H]1[C@H](Cl)C[C@@]1(S)NOC(C)(C)C

{"conformer": "1", "shape": "C1-C2-C4-C5 -45°; C7-C8-S9-H23 -163°; C7-C8-N10-O11 44°; C8-N10-O11-C12 139°; N10-O11-C12-C13 60°", "relative_energy_kcal_per_mol": 0.00}
{"conformer": "2", "shape": "C1-C2-C4-C5 -47°; C7-C8-S9-H23 -168°; C7-C8-N10-O11 180°; C8-N10-O11-C12 -138°; N10-O11-C12-C13 -62°", "relative_energy_kcal_per_mol": 1.99}
{"conformer": "3", "shape": "C1-C2-C4-C5 36°; C7-C8-S9-H23 179°; C7-C8-N10-O11 174°; C8-N10-O11-C12 -148°; N10-O11-C12-C13 64°", "relative_energy_kcal_per_mol": 2.05}

### CC(=O)[C@@H]1[C@H](Cl)C[C@]1(S)NOC(C)(C)C

{"conformer": "1", "shape": "C1-C2-C4-C5 -120°; C7-C8-S9-H23 -66°; C7-C8-N10-O11 -155°; C8-N10-O11-C12 -148°; N10-O11-C12-C13 -178°; hydrogen bond N10-H···O3 2.12 Å", "relative_energy_kcal_per_mol": 0.00}
{"conformer": "2", "shape": "C1-C2-C4-C5 -57°; C7-C8-S9-H23 -82°; C7-C8-N10-O11 78°; C8-N10-O11-C12 -149°; N10-O11-C12-C13 65°; hydrogen bond N10-H···O3 2.22 Å", "relative_energy_kcal_per_mol": 1.23}
{"conformer": "3", "shape": "C1-C2-C4-C5 -101°; C7-C8-S9-H23 -69°; C7-C8-N10-O11 61°; C8-N10-O11-C12 149°; N10-O11-C12-C13 178°; hydrogen bond N10-H···O3 2.04 Å", "relative_energy_kcal_per_mol": 1.76}
{"conformer": "4", "shape": "C1-C2-C4-C5 15°; C7-C8-S9-H23 -73°; C7-C8-N10-O11 75°; C8-N10-O11-C12 -143°; N10-O11-C12-C13 -60°", "relative_energy_kcal_per_mol": 3.15}

### CC(=O)[C@@H]1[C@@H](NC(=O)Nc2ccc3occc3c2)N[C@@H](F)[C@@H]1NN

{"conformer": "1", "shape": "C1-C2-C4-C5 -91°; C4-C5-N6-C7 47°; C5-N6-C7-O8 -145°; N6-C7-N9-C10 -173°; C7-N9-C10-C11 170°; hydrogen bond N9-H···N19 2.07 Å; hydrogen bond N23-H···O3 2.05 Å", "relative_energy_kcal_per_mol": 0.00}
{"conformer": "2", "shape": "C1-C2-C4-C5 -145°; C4-C5-N6-C7 -81°; C5-N6-C7-O8 14°; N6-C7-N9-C10 180°; C7-N9-C10-C11 0°", "relative_energy_kcal_per_mol": 5.79}
{"conformer": "3", "shape": "C1-C2-C4-C5 39°; C4-C5-N6-C7 -77°; C5-N6-C7-O8 -12°; N6-C7-N9-C10 179°; C7-N9-C10-C11 -159°", "relative_energy_kcal_per_mol": 7.25}

### CC(=O)[C@@H]1[C@@H](NC(=O)Nc2ccc3occc3c2)N[C@H](F)[C@@H]1NN

{"conformer": "1", "shape": "C1-C2-C4-C5 -6°; C4-C5-N6-C7 -73°; C5-N6-C7-O8 -9°; N6-C7-N9-C10 -12°; C7-N9-C10-C11 67°; hydrogen bond N24-H···O3 2.21 Å", "relative_energy_kcal_per_mol": 0.00}
{"conformer": "2", "shape": "C1-C2-C4-C5 -121°; C4-C5-N6-C7 -69°; C5-N6-C7-O8 -8°; N6-C7-N9-C10 -176°; C7-N9-C10-C11 166°", "relative_energy_kcal_per_mol": 1.31}
{"conformer": "3", "shape": "C1-C2-C4-C5 -170°; C4-C5-N6-C7 -80°; C5-N6-C7-O8 14°; N6-C7-N9-C10 -176°; C7-N9-C10-C11 177°", "relative_energy_kcal_per_mol": 6.58}
{"conformer": "4", "shape": "C1-C2-C4-C5 -173°; C4-C5-N6-C7 -176°; C5-N6-C7-O8 147°; N6-C7-N9-C10 -175°; C7-N9-C10-C11 -19°; hydrogen bond N9-H···N19 2.01 Å", "relative_energy_kcal_per_mol": 7.50}
{"conformer": "5", "shape": "C1-C2-C4-C5 -148°; C4-C5-N6-C7 -71°; C5-N6-C7-O8 -178°; N6-C7-N9-C10 172°; C7-N9-C10-C11 -14°; hydrogen bond N9-H···O3 2.15 Å", "relative_energy_kcal_per_mol": 7.60}